Bond dissociation enthalpy by substituent (calculated, isolated molecules, 298.15 K, ±0.5 kcal/mol)

substituent: molecule, product, bond dissociation enthalpy (kcal/mol)
phenyl: COCC(OC(C)=O)c1ccccc1, [CH2]OC + CC(=O)O[CH]c1ccccc1, 73.8
H: COCCOC(C)=O, [CH2]OC + [CH2]OC(C)=O, 85.7
trifluoromethyl: COCC(OC(C)=O)C(F)(F)F, [CH2]OC + CC(=O)O[CH]C(F)(F)F, 86.6
hydroxy: COCC(O)OC(C)=O, [CH2]OC + CC(=O)O[CH]O, 86.6
acetoxy: COCC(OC(C)=O)OC(C)=O, [CH2]OC + CC(=O)O[CH]OC(C)=O, 88.6